Bonds broken and formed (computed, isolated molecules, 298.15 K, bond dissociation enthalpies in kcal/mol, ±0.7 kcal/mol):

Cc1ccc(CC(C)OC(=O)CCN)cc1 + chlorine, ClCl -> Cc1ccc(CC(C)OC(=O)CCN)c(Cl)c1 + hydrogen chloride, Cl
Broken: C-H in Cc1ccc(CC(C)OC(=O)CCN)cc1 112.5, Cl-Cl in chlorine, ClCl 57.8
Formed: C-Cl in Cc1ccc(CC(C)OC(=O)CCN)c(Cl)c1 95.9, H-Cl in hydrogen chloride, Cl 103.0
ΔH = 170.3 - 198.9 = -28.6 kcal/mol